Computed geometry (isolated molecules, Å, at the energy minimum)

34
C11H19BrN2O
H 0.223 1.439 -2.520
H 2.027 -1.131 2.233
C 2.546 -1.599 0.215
H -0.199 -1.924 -1.128
N -1.606 1.092 -0.597
H -1.791 2.703 1.666
C -0.228 -0.912 -0.714
H -1.317 -0.988 1.007
C 0.635 1.340 -1.514
C -1.490 -0.225 -1.211
C 0.319 -2.043 1.426
C 1.003 -0.124 -1.220
H -2.382 -0.786 -0.943
H -2.550 3.478 0.280
C 2.217 -0.198 -0.300
H -0.592 2.928 -0.736
H 1.532 1.961 -1.479
Br -0.102 -3.903 0.648
H 2.319 -2.352 -0.545
H -1.457 -0.137 -2.298
H 1.285 -0.593 -2.167
C -2.648 1.321 0.258
C -2.635 2.647 0.979
H -3.560 2.731 1.539
C 1.826 -1.932 1.514
H 2.209 -2.857 1.940
H -0.115 -2.151 2.413
H 2.066 0.469 0.554
H 3.617 -1.669 0.407
O -3.547 0.511 0.431
H 0.042 1.826 0.491
H 3.069 0.201 -0.854
C -0.376 1.883 -0.519
N -0.339 -1.004 0.747

Structure: CC(=O)N1CC[C@H]2CCC[C@H](Br)N[C@H]2C1

34
C11H19BrN2O
C 0.056 1.548 -0.312
H 0.469 2.546 -0.480
N 0.151 -1.556 0.150
H 2.834 -1.946 0.073
C -1.437 1.559 -0.630
C 0.796 0.540 -1.190
C 2.817 0.186 0.393
C -3.204 0.623 1.499
N -1.980 0.208 -0.593
C -1.323 -0.698 -1.518
H 0.938 -2.415 1.794
H 2.681 1.532 -1.260
H 3.068 -1.453 1.748
H 0.634 0.843 -2.233
Br 0.546 -0.192 2.853
C 1.067 -1.566 1.139
H 0.191 1.307 0.742
C -2.641 -0.327 0.477
H 2.425 0.880 1.137
H 0.645 -1.478 -1.879
H -1.976 2.192 0.068
C 0.148 -0.849 -1.130
H 3.902 0.301 0.398
H -3.755 1.443 1.043
H -2.390 1.033 2.099
H 2.745 -0.155 -1.724
O -2.774 -1.541 0.598
H -1.842 -1.652 -1.495
H -0.751 -1.944 0.399
C 2.505 -1.236 0.842
H -3.859 0.052 2.147
H -1.605 1.956 -1.636
C 2.310 0.539 -0.997
H -1.390 -0.280 -2.524

Structure: CC(=O)N1CC[C@H]2CCC[C@@H](Br)N[C@H]2C1

34
C11H19BrN2O
H 2.223 1.274 -1.749
C 2.192 0.527 0.904
H 0.627 0.214 3.993
H -1.707 -1.492 -0.797
H -3.110 0.262 -0.529
C 1.235 0.952 -1.413
H -0.581 -2.319 1.006
C -0.120 -1.095 2.508
H -3.992 0.891 -1.931
H 0.281 1.090 -3.361
C 1.387 -0.057 -0.273
H 2.018 1.640 2.719
N 0.049 -1.553 1.195
C 0.001 -0.555 0.128
H 2.772 1.372 0.529
C -3.207 0.214 -1.614
H 2.919 -0.212 1.248
C 1.385 0.983 2.121
C 0.958 -0.168 3.029
H 0.519 1.582 1.831
C 0.463 0.356 -2.584
O -1.894 1.662 -2.979
H -0.268 -1.935 3.176
Br -1.932 -0.128 2.759
H -3.477 -0.806 -1.886
C -0.719 -1.140 -1.084
H -0.602 0.296 0.463
H -0.154 -1.996 -1.468
N -0.826 -0.145 -2.129
H 1.931 -0.923 -0.665
H 0.707 1.841 -1.056
H 1.832 -0.801 3.211
C -1.931 0.653 -2.294
H 1.021 -0.484 -3.009

Structure: CC(=O)N1CC[C@H]2CCC[C@@H](Br)N[C@@H]2C1

18
C5H11NO
O 2.077 -0.787 -0.872
C -0.222 1.641 -0.627
H 0.386 2.444 -0.207
C -0.158 0.376 1.531
H 0.011 -0.589 2.003
C 0.110 0.298 0.029
H 0.484 -2.444 -0.390
H -0.052 1.609 -1.703
H 0.481 1.125 2.002
C 1.589 0.074 -0.178
N -0.408 -2.117 -0.044
H -1.195 0.666 1.703
H -1.104 -2.791 -0.330
H -0.514 -0.777 -1.713
H -1.269 1.887 -0.449
H 2.242 0.795 0.354
C -0.699 -0.814 -0.633
H -1.757 -0.594 -0.476

Structure: CC(C)(C=O)CN

14
C3H7BrN2S
H 0.353 -0.493 2.360
S 0.608 1.837 -1.349
H -1.349 1.128 0.395
C 0.439 0.190 -1.238
H 1.356 -0.053 -2.981
H -0.259 -1.474 -0.352
H -0.592 0.945 2.761
H -1.792 -0.448 1.058
C -0.954 0.189 0.779
N -0.264 -0.468 -0.317
C -0.042 0.443 1.967
N 1.168 -0.578 -2.138
Br 0.538 -2.293 -2.610
H 0.790 1.076 1.666

Structure: CCNC(=S)NBr

24
C10H10N2O2
H 1.481 -1.919 2.827
C 0.388 -0.383 0.627
H -0.350 -0.456 -4.074
N -3.437 0.182 -3.825
H 1.454 3.173 1.679
C -1.080 -0.902 -3.402
C -2.393 -0.284 -3.655
N -0.619 -0.693 -2.052
H 0.722 -0.828 3.980
O 0.546 1.154 -2.643
H 1.304 1.373 3.368
C 1.159 2.177 1.381
C 0.460 0.630 -0.325
H -1.137 -1.121 -1.305
H 0.923 2.680 -0.704
C 0.142 0.411 -1.768
O -0.516 -2.049 2.837
C 0.859 1.913 0.054
H -1.152 -1.967 -3.613
H -1.283 -1.494 2.996
C 0.698 -0.124 1.962
C 0.642 -1.241 2.972
H 0.118 -1.394 0.351
C 1.073 1.163 2.332

Structure: N#CCNC(=O)c1cccc(CO)c1